**Conformers (computed, gas phase, atoms numbered as in the SMILES, hydrogens last, ±0.4 kJ/mol)**

CC#CCCCCO

| conformer | shape | relative energy (kJ/mol) |
| --- | --- | --- |
| 1 | C3-C4-C5-C6 79°; C4-C5-C6-C7 -57°; C5-C6-C7-O8 -55°; C6-C7-O8-H20 79° | 0.00 |
| 2 | C3-C4-C5-C6 63°; C4-C5-C6-C7 -179°; C5-C6-C7-O8 -62°; C6-C7-O8-H20 180° | 3.45 |
| 3 | C3-C4-C5-C6 56°; C4-C5-C6-C7 58°; C5-C6-C7-O8 55°; C6-C7-O8-H20 64° | 4.07 |
| 4 | C3-C4-C5-C6 62°; C4-C5-C6-C7 179°; C5-C6-C7-O8 -61°; C6-C7-O8-H20 -65° | 4.44 |
| 5 | C3-C4-C5-C6 -179°; C4-C5-C6-C7 180°; C5-C6-C7-O8 64°; C6-C7-O8-H20 -179° | 5.36 |

CC#CCCCO

| conformer | shape | relative energy (kJ/mol) |
| --- | --- | --- |
| 1 | C3-C4-C5-C6 -61°; C4-C5-C6-O7 76°; C5-C6-O7-H17 -51° | 0.00 |
| 2 | C3-C4-C5-C6 -64°; C4-C5-C6-O7 -64°; C5-C6-O7-H17 172° | 1.72 |
| 3 | C3-C4-C5-C6 66°; C4-C5-C6-O7 62°; C5-C6-O7-H17 68° | 3.68 |
| 4 | C3-C4-C5-C6 -178°; C4-C5-C6-O7 -62°; C5-C6-O7-H17 179° | 3.96 |
| 5 | C3-C4-C5-C6 -180°; C4-C5-C6-O7 -61°; C5-C6-O7-H17 -65° | 4.44 |

CC#CCCCOC(C)=O

| conformer | shape | relative energy (kJ/mol) |
| --- | --- | --- |
| 1 | C3-C4-C5-C6 -61°; C4-C5-C6-O7 -63°; C5-C6-O7-C8 180°; C6-O7-C8-C9 -179° | 0.00 |
| 2 | C3-C4-C5-C6 63°; C4-C5-C6-O7 61°; C5-C6-O7-C8 82°; C6-O7-C8-C9 -179° | 0.59 |
| 3 | C3-C4-C5-C6 62°; C4-C5-C6-O7 -179°; C5-C6-O7-C8 -82°; C6-O7-C8-C9 180° | 1.88 |
| 4 | C3-C4-C5-C6 -177°; C4-C5-C6-O7 -63°; C5-C6-O7-C8 180°; C6-O7-C8-C9 -180° | 2.43 |
| 5 | C3-C4-C5-C6 178°; C4-C5-C6-O7 60°; C5-C6-O7-C8 84°; C6-O7-C8-C9 -179° | 3.32 |

CC#CCCC[N+](=O)[O-]

| conformer | shape | relative energy (kJ/mol) |
| --- | --- | --- |
| 1 | C3-C4-C5-C6 -58°; C4-C5-C6-N7 -64°; C5-C6-N7-O8 -36° | 0.00 |
| 2 | C3-C4-C5-C6 60°; C4-C5-C6-N7 179°; C5-C6-N7-O8 91° | 2.51 |
| 3 | C3-C4-C5-C6 177°; C4-C5-C6-N7 61°; C5-C6-N7-O8 63° | 3.49 |
| 4 | C3-C4-C5-C6 -55°; C4-C5-C6-N7 81°; C5-C6-N7-O8 44° | 3.99 |
| 5 | C3-C4-C5-C6 180°; C4-C5-C6-N7 180°; C5-C6-N7-O8 90° | 6.16 |

CC#CCCCc1ccc([N+](=O)[O-])cc1

| conformer | shape | relative energy (kJ/mol) |
| --- | --- | --- |
| 1 | C3-C4-C5-C6 -58°; C4-C5-C6-C7 -60°; C5-C6-C7-C8 98°; C9-C10-N11-O12 -178° | 0.00 |
| 2 | C3-C4-C5-C6 59°; C4-C5-C6-C7 62°; C5-C6-C7-C8 -95°; C9-C10-N11-O12 -1° | 0.03 |
| 3 | C3-C4-C5-C6 -62°; C4-C5-C6-C7 180°; C5-C6-C7-C8 89°; C9-C10-N11-O12 0° | 3.16 |
| 4 | C3-C4-C5-C6 -178°; C4-C5-C6-C7 -62°; C5-C6-C7-C8 106°; C9-C10-N11-O12 -180° | 5.39 |
| 5 | C3-C4-C5-C6 180°; C4-C5-C6-C7 -180°; C5-C6-C7-C8 88°; C9-C10-N11-O12 -180° | 5.49 |

CC(=O)CCCCB(O)O

| conformer | shape | relative energy (kJ/mol) |
| --- | --- | --- |
| 1 | C1-C2-C4-C5 -168°; C2-C4-C5-C6 87°; C4-C5-C6-C7 -70°; C5-C6-C7-B8 -69°; C6-C7-B8-O9 82°; hydrogen bond O9-H···O3 1.84 Å | 0.00 |
| 2 | C1-C2-C4-C5 -168°; C2-C4-C5-C6 87°; C4-C5-C6-C7 -72°; C5-C6-C7-B8 -69°; C6-C7-B8-O9 83°; hydrogen bond O9-H···O3 1.85 Å | 11.52 |
| 3 | C1-C2-C4-C5 166°; C2-C4-C5-C6 -71°; C4-C5-C6-C7 178°; C5-C6-C7-B8 68°; C6-C7-B8-O9 23° | 12.18 |